Computed conformers (isolated molecules, atoms numbered as in the SMILES, hydrogens last, from a machine-learned potential, ±0.4 kJ/mol)

CC(C)CO/C=C/[SiH3]

conformer	shape	relative energy (kJ/mol)
1	C1-C2-C4-O5 175°; C2-C4-O5-C6 179°; C4-O5-C6-C7 0°	0.0
2	C1-C2-C4-O5 -62°; C2-C4-O5-C6 -180°; C4-O5-C6-C7 0°	1.4
3	C1-C2-C4-O5 177°; C2-C4-O5-C6 -81°; C4-O5-C6-C7 0°	4.3
4	C1-C2-C4-O5 -179°; C2-C4-O5-C6 -77°; C4-O5-C6-C7 165°	8.4
5	C1-C2-C4-O5 61°; C2-C4-O5-C6 178°; C4-O5-C6-C7 178°	8.7

C[Si](C)(C)C[C@H](Br)N=O

conformer	shape	relative energy (kJ/mol)
1	C1-Si2-C5-C6 -71°; Si2-C5-C6-Br7 -178°; C5-C6-N8-O9 -127°	0.0
2	C1-Si2-C5-C6 57°; Si2-C5-C6-Br7 -169°; C5-C6-N8-O9 16°	3.5

COC(=O)c1scnc1OC

conformer	shape	relative energy (kJ/mol)
1	C1-O2-C3-O4 0°; O2-C3-C5-S6 180°; N8-C9-O10-C11 0°	0.0
2	C1-O2-C3-O4 0°; O2-C3-C5-S6 -1°; N8-C9-O10-C11 -1°	0.9

C[C@H]1CS[C@H]2CCCO[C@@]2(/N=N/c2scnc2S)C1

conformer	shape	relative energy (kJ/mol)
1	O9-C10-N11-N12 -173°; N11-N12-C13-S14 1°; N16-C17-S18-H34 0°	0.0
2	O9-C10-N11-N12 -180°; N11-N12-C13-S14 0°; N16-C17-S18-H34 0°	4.3
3	O9-C10-N11-N12 -77°; N11-N12-C13-S14 0°; N16-C17-S18-H34 179°	4.7
4	O9-C10-N11-N12 -180°; N11-N12-C13-S14 179°; N16-C17-S18-H34 2°	6.5
5	O9-C10-N11-N12 -174°; N11-N12-C13-S14 -178°; N16-C17-S18-H34 -179°	7.3

C[C@H](CCO)CC1CC1

conformer	shape	relative energy (kJ/mol)
1	C1-C2-C3-C4 175°; C2-C3-C4-O5 -56°; C3-C4-O5-H18 -176°; C1-C2-C6-C7 -60°; C2-C6-C7-C8 -77°	0.0
2	C1-C2-C3-C4 59°; C2-C3-C4-O5 55°; C3-C4-O5-H18 58°; C1-C2-C6-C7 -173°; C2-C6-C7-C8 76°	1.0
3	C1-C2-C3-C4 176°; C2-C3-C4-O5 -60°; C3-C4-O5-H18 61°; C1-C2-C6-C7 -61°; C2-C6-C7-C8 -150°	1.4
4	C1-C2-C3-C4 62°; C2-C3-C4-O5 174°; C3-C4-O5-H18 177°; C1-C2-C6-C7 -172°; C2-C6-C7-C8 149°	2.1
5	C1-C2-C3-C4 60°; C2-C3-C4-O5 58°; C3-C4-O5-H18 179°; C1-C2-C6-C7 63°; C2-C6-C7-C8 161°	2.5

CC(=O)c1cc(=O)c2ccccc2o1

conformer	shape	relative energy (kJ/mol)
1	C1-C2-C4-C5 179°	0.0
2	C1-C2-C4-C5 1°	4.3